Computed bonds broken and formed (gas phase, 298.15 K, bond dissociation enthalpies in kcal/mol, from a machine-learned potential, ±0.7 kcal/mol)

CS(=O)(=O)c1ccc2ccc([N+](=O)[O-])nc2c1 + Cl → CS(=O)(=O)c1cc2nc([N+](=O)[O-])ccc2cc1Cl + [H][H]; broken C-H in CS(=O)(=O)c1ccc2ccc([N+](=O)[O-])nc2c1 115.0, Cl-H in Cl 103.0; formed C-Cl in CS(=O)(=O)c1cc2nc([N+](=O)[O-])ccc2cc1Cl 94.5, H-H in [H][H] 104.1; ΔH 218.0 - 198.6 = 19.4 kcal/mol